Computed acidities of O=C(NCCc1ccccc1)OCC1CC1 (gas phase, 298.15 K, from a machine-learned potential, ±0.6 kcal/mol):

| ion formed | atom | deprotonation enthalpy (kcal/mol) |
| --- | --- | --- |
| O=C([N-]CCc1ccccc1)OCC1CC1 | N | 358.0 |